Electron affinities of radicals, calculated (gas phase, 298.15 K, ±0.5 kcal/mol):

radical	anion	electron affinity (kcal/mol)
C#CCC([O])(CN)OC	C#CCC([O-])(CN)OC	63.5
[C]#CCC(O)(CN)OC	[C-]#CCC(O)(CN)OC	78.6